A distorted molecule, computed positions (Å) and forces (eV/Å, ±0.009). Atoms in the order of the SMILES, hydrogens last

CC#CCOC(=O)OC[SiH3]

Energy above the relaxed shape: 10.04 eV

Positions:
C1 3.11 2.37 1.96
C2 2.56 1.93 0.68
C3 2.25 1.15 -0.40
C4 1.97 0.49 -1.61
O5 0.39 0.28 -1.59
C6 0.06 -0.66 -0.96
O7 0.68 -1.63 -0.14
O8 -1.63 -0.71 -0.73
C9 -2.23 -1.79 0.02
Si10 -3.71 -1.52 -0.09
H11 3.89 2.01 2.28
H12 2.08 2.63 2.63
H13 3.32 3.43 1.66
H14 2.25 -0.49 -1.44
H15 2.01 0.82 -2.46
H16 -1.71 -2.60 -0.42
H17 -1.88 -1.80 0.89
H18 -4.31 -1.56 -1.49
H19 -4.18 -0.15 0.22
H20 -4.37 -2.55 0.64

Forces:
C1 -11.95 7.48 -3.76
C2 -1.59 -6.51 -7.46
C3 2.94 6.62 8.06
C4 -3.17 -2.61 8.71
O5 1.64 4.18 -3.39
C6 -3.25 -11.10 10.33
O7 -2.95 5.69 -5.43
O8 3.65 2.24 -1.61
C9 14.30 -1.57 -5.95
Si10 -16.10 3.13 -3.11
H11 7.87 -4.73 3.94
H12 3.22 -1.34 -1.02
H13 0.35 -0.34 0.64
H14 1.20 -2.50 -0.32
H15 1.32 4.05 -8.70
H16 -0.42 -1.83 -0.35
H17 2.84 0.19 7.55
H18 0.49 -0.33 0.45
H19 0.32 -0.14 0.63
H20 -0.71 -0.58 0.77